# Bond lengths and angles (computed, gas phase, atoms numbered as in the SMILES, hydrogens last)

## CS[C@]12CSC[C@H](C#Cc3ccccc3)[C@@H]1OCN2

| bond | length (Å) |
| --- | --- |
| C1-S2 | 1.802 |
| S2-C3 | 1.833 |
| C3-C4 | 1.537 |
| C4-S5 | 1.829 |
| S5-C6 | 1.808 |
| C6-C7 | 1.546 |
| C7-C8 | 1.460 |
| C8#C9 | 1.209 |
| C9-C10 | 1.430 |
| C10:C11 | 1.400 |
| C11:C12 | 1.388 |
| C12:C13 | 1.391 |
| C13:C14 | 1.391 |
| C14:C15 | 1.388 |
| C7-C16 | 1.527 |
| C16-O17 | 1.410 |
| O17-C18 | 1.419 |
| C18-N19 | 1.470 |
| C16-C3 | 1.533 |
| N19-C3 | 1.464 |
| C15:C10 | 1.399 |

| angle | value (degrees) |
| --- | --- |
| C1-S2-C3 | 104.1 |
| S2-C3-C4 | 105.3 |
| S2-C3-C16 | 116.5 |
| S2-C3-N19 | 111.6 |
| C4-C3-C16 | 110.0 |
| C4-C3-N19 | 113.9 |
| C16-C3-N19 | 99.8 |
| C3-C4-S5 | 113.3 |
| C4-S5-C6 | 100.3 |
| S5-C6-C7 | 113.1 |
| C6-C7-C8 | 110.2 |
| C6-C7-C16 | 109.3 |
| C8-C7-C16 | 114.3 |
| C7-C8-C9 | 177.7 |

## CS[C@]12CSCC[C@H]1CCCC[C@@H]([N+](=O)[O-])C2

| bond | length (Å) |
| --- | --- |
| C1-S2 | 1.804 |
| S2-C3 | 1.838 |
| C3-C4 | 1.540 |
| C4-S5 | 1.805 |
| S5-C6 | 1.803 |
| C6-C7 | 1.519 |
| C7-C8 | 1.533 |
| C8-C9 | 1.539 |
| C9-C10 | 1.531 |
| C10-C11 | 1.528 |
| C11-C12 | 1.530 |
| C12-C13 | 1.522 |
| C13-N14 | 1.515 |
| N14=O15 | 1.221 |
| N14-O16 | 1.223 |
| C13-C17 | 1.530 |
| C8-C3 | 1.558 |
| C17-C3 | 1.539 |

| angle | value (degrees) |
| --- | --- |
| C1-S2-C3 | 102.5 |
| S2-C3-C4 | 106.9 |
| S2-C3-C8 | 105.3 |
| S2-C3-C17 | 111.6 |
| C4-C3-C8 | 107.1 |
| C4-C3-C17 | 108.1 |
| C8-C3-C17 | 117.3 |
| C3-C4-S5 | 114.2 |
| C4-S5-C6 | 96.4 |
| S5-C6-C7 | 111.9 |
| C6-C7-C8 | 113.7 |
| C7-C8-C9 | 110.6 |
| C7-C8-C3 | 113.3 |
| C9-C8-C3 | 117.7 |

## CS[C@]12CSCC[C@@H]1CCCC[C@@H]([N+](=O)[O-])C2

| bond | length (Å) |
| --- | --- |
| C1-S2 | 1.800 |
| S2-C3 | 1.827 |
| C3-C4 | 1.538 |
| C4-S5 | 1.797 |
| S5-C6 | 1.804 |
| C6-C7 | 1.520 |
| C7-C8 | 1.533 |
| C8-C9 | 1.538 |
| C9-C10 | 1.546 |
| C10-C11 | 1.528 |
| C11-C12 | 1.525 |
| C12-C13 | 1.528 |
| C13-N14 | 1.517 |
| N14=O15 | 1.221 |
| N14-O16 | 1.222 |
| C13-C17 | 1.527 |
| C8-C3 | 1.548 |
| C17-C3 | 1.547 |

| angle | value (degrees) |
| --- | --- |
| C1-S2-C3 | 101.6 |
| S2-C3-C4 | 111.5 |
| S2-C3-C8 | 108.1 |
| S2-C3-C17 | 112.0 |
| C4-C3-C8 | 108.7 |
| C4-C3-C17 | 105.3 |
| C8-C3-C17 | 111.1 |
| C3-C4-S5 | 115.8 |
| C4-S5-C6 | 97.2 |
| S5-C6-C7 | 113.0 |
| C6-C7-C8 | 113.2 |
| C7-C8-C9 | 110.8 |
| C7-C8-C3 | 112.8 |
| C9-C8-C3 | 114.5 |

## CS[C@]12S[C@H](OCF)NC[C@@H]1CNC[C@@H]2NN

| bond | length (Å) |
| --- | --- |
| C1-S2 | 1.805 |
| S2-C3 | 1.853 |
| C3-S4 | 1.828 |
| S4-C5 | 1.841 |
| C5-O6 | 1.411 |
| O6-C7 | 1.382 |
| C7-F8 | 1.381 |
| C5-N9 | 1.423 |
| N9-C10 | 1.462 |
| C10-C11 | 1.537 |
| C11-C12 | 1.530 |
| C12-N13 | 1.454 |
| N13-C14 | 1.457 |
| C14-C15 | 1.529 |
| C15-N16 | 1.458 |
| N16-N17 | 1.429 |
| C11-C3 | 1.541 |
| C15-C3 | 1.554 |

| angle | value (degrees) |
| --- | --- |
| C1-S2-C3 | 104.8 |
| S2-C3-S4 | 113.1 |
| S2-C3-C11 | 107.5 |
| S2-C3-C15 | 112.7 |
| S4-C3-C11 | 109.0 |
| S4-C3-C15 | 106.6 |
| C11-C3-C15 | 107.8 |
| C3-S4-C5 | 99.2 |
| S4-C5-O6 | 103.6 |
| S4-C5-N9 | 114.3 |
| O6-C5-N9 | 111.2 |
| C5-O6-C7 | 112.9 |
| O6-C7-F8 | 110.2 |
| C5-N9-C10 | 112.5 |